Calculated conformers (gas phase, atoms numbered as in the SMILES, hydrogens last, ±0.004 eV)

S/C=C\c1cccc(C2CCC2)c1:

conformer: shape | relative energy (eV)
1: H14-S1-C2-C3 -167°; C2-C3-C4-C5 151°; C7-C8-C9-C10 -149° | 0.000
2: H14-S1-C2-C3 9°; C2-C3-C4-C5 -136°; C7-C8-C9-C10 -121° | 0.003
3: H14-S1-C2-C3 -7°; C2-C3-C4-C5 135°; C7-C8-C9-C10 -149° | 0.014
4: H14-S1-C2-C3 8°; C2-C3-C4-C5 46°; C7-C8-C9-C10 52° | 0.017
5: H14-S1-C2-C3 0°; C2-C3-C4-C5 -87°; C7-C8-C9-C10 -143° | 0.062

S/C=C/c1cccc(Cc2ccccc2)c1:

1: H17-S1-C2-C3 -1°; C2-C3-C4-C5 -12°; C7-C8-C9-C10 -131°; C8-C9-C10-C11 -118° | 0.000
2: H17-S1-C2-C3 1°; C2-C3-C4-C5 8°; C7-C8-C9-C10 122°; C8-C9-C10-C11 124° | 0.000
3: H17-S1-C2-C3 -156°; C2-C3-C4-C5 -173°; C7-C8-C9-C10 -149°; C8-C9-C10-C11 -109° | 0.003
4: H17-S1-C2-C3 156°; C2-C3-C4-C5 -8°; C7-C8-C9-C10 -64°; C8-C9-C10-C11 120° | 0.014